Enthalpies of homolysis, calculated (gas phase, 298.15 K, from a machine-learned potential, ±0.5 kcal/mol):

CC(C)(C)N1CC(O)CC1=O

| bond | radicals formed | enthalpy of homolysis (kcal/mol) |
| --- | --- | --- |
| C-C | methyl radical ([CH3]) + C[C](C)N1CC(O)CC1=O | 83.7 |
| C-N | tert-butyl radical (C[C](C)C) + O=C1CC(O)C[N]1 | 91.8 |
| C-H | CC(C)(C)N1[CH]C(O)CC1=O + hydrogen atom ([H]) | 91.9 |
| C-O | CC(C)(C)N1C[CH]CC1=O + hydroxyl radical ([OH]) | 94.2 |
| C-H | CC(C)(C)N1C[C](O)CC1=O + hydrogen atom ([H]) | 95.4 |
| C-H | CC(C)(C)N1CC(O)[CH]C1=O + hydrogen atom ([H]) | 97.3 |
| C-H | [CH2]C(C)(C)N1CC(O)CC1=O + hydrogen atom ([H]) | 103.0 |
| O-H | CC(C)(C)N1CC([O])CC1=O + hydrogen atom ([H]) | 106.2 |

CC(C)(C)N1CC([N+](=O)[O-])CC1=O

| bond | radicals formed | enthalpy of homolysis (kcal/mol) |
| --- | --- | --- |
| C-N | CC(C)(C)N1C[CH]CC1=O + O=[N+][O-] | 59.0 |
| C-C | methyl radical ([CH3]) + C[C](C)N1CC([N+](=O)[O-])CC1=O | 83.9 |
| C-H | CC(C)(C)N1[CH]C([N+](=O)[O-])CC1=O + hydrogen atom ([H]) | 89.6 |
| C-N | tert-butyl radical (C[C](C)C) + O=C1CC([N+](=O)[O-])C[N]1 | 92.2 |
| C-H | CC(C)(C)N1C[C]([N+](=O)[O-])CC1=O + hydrogen atom ([H]) | 93.7 |
| C-H | CC(C)(C)N1CC([N+](=O)[O-])[CH]C1=O + hydrogen atom ([H]) | 96.5 |
| C-H | [CH2]C(C)(C)N1CC([N+](=O)[O-])CC1=O + hydrogen atom ([H]) | 103.0 |

CC(C)(C)N1CCCC1=O

| bond | radicals formed | enthalpy of homolysis (kcal/mol) |
| --- | --- | --- |
| C-C | methyl radical ([CH3]) + C[C](C)N1CCCC1=O | 83.3 |
| C-N | tert-butyl radical (C[C](C)C) + O=C1CCC[N]1 | 91.1 |
| C-H | CC(C)(C)N1[CH]CCC1=O + hydrogen atom ([H]) | 92.0 |
| C-H | CC(C)(C)N1CC[CH]C1=O + hydrogen atom ([H]) | 94.9 |
| C-H | CC(C)(C)N1C[CH]CC1=O + hydrogen atom ([H]) | 98.2 |
| C-H | [CH2]C(C)(C)N1CCCC1=O + hydrogen atom ([H]) | 102.7 |